Computed forces (±0.009 eV/Å), one bond to hydrogen stretched or pressed. Atoms in the order of the SMILES, hydrogens last

molecule                 bond    relaxed length (Å)  length (Å)  force on H, away from its neighbour (eV/Å)  energy above the relaxed shape (eV)
COCCC(=O)/C=C/Br         C1–H12  1.094               0.963       6.221                                       0.358
C[C@H](O)CN[N+](=O)[O-]  N5–H16  1.012               1.214       -4.874                                      0.608